# Deprotonation enthalpies (calculated, isolated molecules, 298.15 K, from a machine-learned potential, ±0.5 kcal/mol)

## CSC(N)C(=O)OCCO

ion formed: atom | deprotonation enthalpy (kcal/mol)
CS[C-](N)C(=O)OCCO: C | 351.3
CSC(N)C(=O)OCC[O-]: O | 367.6

## CSC(N)C(=O)OCCl

CS[C-](N)C(=O)OCCl: C | 352.5

## CSC(N)C(=O)OCNC(C)=O

CSC(N)C(=O)OC[N-]C(C)=O: N | 347.5
CS[C-](N)C(=O)OCNC(C)=O: C | 350.7
[CH2-]C(=O)NCOC(=O)C(N)SC: C | 363.9